Computed conformers (gas phase, atoms numbered as in the SMILES, hydrogens last, ±0.1 kcal/mol)

F[C@H]1CCCC[C@@H]1C1CC1

{"conformer": "1", "shape": "C6-C7-C8-C9 81°; F1 on C2 equatorial; C8 on C7 equatorial", "energy_above_the_lowest_kcal_per_mol": 0.00}
{"conformer": "2", "shape": "C6-C7-C8-C9 -44°; F1 on C2 equatorial; C8 on C7 equatorial", "energy_above_the_lowest_kcal_per_mol": 1.03}
{"conformer": "3", "shape": "C6-C7-C8-C9 -72°; F1 on C2 equatorial; C8 on C7 equatorial", "energy_above_the_lowest_kcal_per_mol": 2.12}
{"conformer": "4", "shape": "C6-C7-C8-C9 151°", "energy_above_the_lowest_kcal_per_mol": 5.31}
{"conformer": "5", "shape": "C6-C7-C8-C9 86°", "energy_above_the_lowest_kcal_per_mol": 6.15}

COC(=O)C[C@H]1N[C@H]2CNC[C@H](C)[C@H]2[C@@H]1OC(F)(F)F

{"conformer": "1", "shape": "C1-O2-C3-O4 0°; O2-C3-C5-C6 -96°; C3-C5-C6-N7 -64°; C14-C15-O16-C17 152°; C15-O16-C17-F18 -63°; N7 on C8 axial; C13 on C12 equatorial; C15 on C14 equatorial", "energy_above_the_lowest_kcal_per_mol": 0.00}
{"conformer": "2", "shape": "C1-O2-C3-O4 -2°; O2-C3-C5-C6 -73°; C3-C5-C6-N7 -177°; C14-C15-O16-C17 99°; C15-O16-C17-F18 -176°; N7 on C8 axial; C13 on C12 equatorial; C15 on C14 equatorial", "energy_above_the_lowest_kcal_per_mol": 0.23}
{"conformer": "3", "shape": "C1-O2-C3-O4 0°; O2-C3-C5-C6 -111°; C3-C5-C6-N7 -65°; C14-C15-O16-C17 94°; C15-O16-C17-F18 -59°; N7 on C8 axial; C13 on C12 equatorial; C15 on C14 equatorial; hydrogen bond N7-H···O4 2.22 Å", "energy_above_the_lowest_kcal_per_mol": 0.63}
{"conformer": "4", "shape": "C1-O2-C3-O4 1°; O2-C3-C5-C6 -172°; C3-C5-C6-N7 -63°; C14-C15-O16-C17 129°; C15-O16-C17-F18 -63°; N7 on C8 axial; C13 on C12 equatorial; C15 on C14 equatorial; hydrogen bond N7-H···O4 2.27 Å", "energy_above_the_lowest_kcal_per_mol": 0.69}
{"conformer": "5", "shape": "C1-O2-C3-O4 -3°; O2-C3-C5-C6 -106°; C3-C5-C6-N7 59°; C14-C15-O16-C17 96°; C15-O16-C17-F18 -178°; N7 on C8 axial; C13 on C12 equatorial; C15 on C14 equatorial", "energy_above_the_lowest_kcal_per_mol": 0.88}

COC(=O)C[C@H]1N[C@H]2CNC[C@H](C)[C@@H]2[C@@H]1OC(F)(F)F

{"conformer": "1", "shape": "C1-O2-C3-O4 0°; O2-C3-C5-C6 180°; C3-C5-C6-N7 -64°; C14-C15-O16-C17 111°; C15-O16-C17-F18 63°; N7 on C8 equatorial; C13 on C12 axial; C15 on C14 equatorial", "energy_above_the_lowest_kcal_per_mol": 0.00}
{"conformer": "2", "shape": "C1-O2-C3-O4 0°; O2-C3-C5-C6 -173°; C3-C5-C6-N7 -68°; C14-C15-O16-C17 153°; C15-O16-C17-F18 -63°; N7 on C8 equatorial; C13 on C12 axial; C15 on C14 equatorial", "energy_above_the_lowest_kcal_per_mol": 0.16}
{"conformer": "3", "shape": "C1-O2-C3-O4 -2°; O2-C3-C5-C6 -82°; C3-C5-C6-N7 178°; C14-C15-O16-C17 149°; C15-O16-C17-F18 55°; N7 on C8 equatorial; C13 on C12 axial; C15 on C14 equatorial", "energy_above_the_lowest_kcal_per_mol": 0.30}
{"conformer": "4", "shape": "C1-O2-C3-O4 0°; O2-C3-C5-C6 122°; C3-C5-C6-N7 171°; C14-C15-O16-C17 109°; C15-O16-C17-F18 63°; N7 on C8 equatorial; C13 on C12 axial; C15 on C14 equatorial", "energy_above_the_lowest_kcal_per_mol": 2.85}